Calculated enthalpies of isomers of C8H12S (isolated molecules, 298.15 K, ±0.8 kJ/mol):

isomer: enthalpy above the lowest of these (kJ/mol)
- CC#C[C@@H]1CC[C@H](S)C1: 0
- CC#C[C@@H]1CC[C@@H](S)C1: 0